Computed reaction energies (isolated molecules, 298.15 K, ±0.4 to 1 kcal/mol)

| reaction | type | reaction enthalpy (kcal/mol) |
| --- | --- | --- |
| FCC#CCCl + methane, C = CC#CCCl + fluoromethane, CF | exchange of groups with methane | 0.3 |
| CC(C)(C)c1cc2cccc(Br)c2[nH]1 + chlorine, ClCl = CC(C)(CCl)c1cc2cccc(Br)c2[nH]1 + hydrogen chloride, Cl | chlorination of a saturated carbon | -28.5 |
| O=CCNc1cccc([N+](=O)[O-])c1 + hydroxylamine, NO = O=[N+]([O-])c1cccc(NCC=NO)c1 + water, O | oxime formation | -11.7 |
| COCCCO = COCCC=O + hydrogen, [H][H] | loss of hydrogen from the alcohol | 18.6 |
| CC(=O)c1cccc(C(=O)CC(C)(C)C)c1 + nitric acid, O[N+](=O)[O-] = CC(=O)c1cccc(C(=O)CC(C)(C)C)c1[N+](=O)[O-] + water, O | nitration of the aromatic ring with nitric acid | -19.1 |
| C=CC(OC=N)c1ccc(C)cc1 + nitric acid, O[N+](=O)[O-] = C=CC(OC=N)c1ccc(C)cc1[N+](=O)[O-] + water, O | nitration of the aromatic ring with nitric acid | -28.3 |
| CCC(Cl)c1ccc(C#N)cc1 + water, O = CCC(Cl)c1ccc(C(N)=O)cc1 | addition of water to the C≡N bond | -17.7 |
| COC1CC(Cc2ccccc2)CCC1=O + nitric acid, O[N+](=O)[O-] = COC1CC(Cc2cccc([N+](=O)[O-])c2)CCC1=O + water, O | nitration of the aromatic ring with nitric acid | -30.7 |